# Calculated effects of one substituent (gas phase, 298.15 K, ±2 kJ/mol)

## Bond dissociation enthalpy

substituent	molecule	product	bond dissociation enthalpy (kJ/mol)
methylsulfonyl	COC(O)(CSC)S(C)(=O)=O	COC(O)([CH]SC)S(C)(=O)=O + [H]	381
isopropyl	COC(O)(CSC)C(C)C	COC(O)([CH]SC)C(C)C + [H]	386
fluoro	COC(O)(F)CSC	COC(O)(F)[CH]SC + [H]	403
4-methylphenyl	COC(O)(CSC)c1ccc(C)cc1	COC(O)([CH]SC)c1ccc(C)cc1 + [H]	404
H	COC(O)CSC	COC(O)[CH]SC + [H]	406
ethynyl	C#CC(O)(CSC)OC	C#CC(O)([CH]SC)OC + [H]	407

## Proton affinity

substituent	molecule	product	proton affinity (kJ/mol)
trifluoromethoxy	FCC(=S)COC(F)(F)F	FCC(=[SH+])COC(F)(F)F	791
formyl	O=CCC(=S)CF	O=CCC(=[SH+])CF	811
H	CC(=S)CF	CC(=[SH+])CF	823
acetamido	CC(=O)NCC(=S)CF	CC(=O)NCC(=[SH+])CF	826
4-chlorophenyl	FCC(=S)Cc1ccc(Cl)cc1	FCC(=[SH+])Cc1ccc(Cl)cc1	831
methoxymethyl	COCCC(=S)CF	COCCC(=[SH+])CF	851